**Computed enthalpies of isomers (gas phase, 298.15 K)**

C13H18N2OS (±0.3 kcal/mol):

{"isomer": "C[C@H]1SCCc2cc3c(nc21)[C@@H](CN)OCC3", "delta_h_relative_to_the_lowest_isomer_listed_kcal_per_mol": 0.1}
{"isomer": "C[C@H]1SCCc2cc3c(nc21)[C@H](CN)OCC3", "delta_h_relative_to_the_lowest_isomer_listed_kcal_per_mol": 0.0}

C12H18O (±0.2 kcal/mol):

{"isomer": "CC#C[C@@H]1CC[C@H](CC(C)=O)CC1", "delta_h_relative_to_the_lowest_isomer_listed_kcal_per_mol": 0.1}
{"isomer": "CC#C[C@@H]1CC[C@@H](CC(C)=O)CC1", "delta_h_relative_to_the_lowest_isomer_listed_kcal_per_mol": 0.0}

C6H9F2N (±0.19 kcal/mol):

{"isomer": "NC/C=C\\C=C/C(F)F", "delta_h_relative_to_the_lowest_isomer_listed_kcal_per_mol": 3.9}
{"isomer": "NC/C=C/C=C\\C(F)F", "delta_h_relative_to_the_lowest_isomer_listed_kcal_per_mol": 1.8}
{"isomer": "NC/C=C\\C=C\\C(F)F", "delta_h_relative_to_the_lowest_isomer_listed_kcal_per_mol": 1.7}
{"isomer": "NC/C=C/C=C/C(F)F", "delta_h_relative_to_the_lowest_isomer_listed_kcal_per_mol": 0.0}

C13H18O (±0.2 kcal/mol):

{"isomer": "CC(C)(C)c1cccc(/C=C\\CO)c1", "delta_h_relative_to_the_lowest_isomer_listed_kcal_per_mol": 1.8}
{"isomer": "CC(C)(C)c1cccc(/C=C/CO)c1", "delta_h_relative_to_the_lowest_isomer_listed_kcal_per_mol": 0.0}

C10H15NOSi (±0.6 kcal/mol):

{"isomer": "CN(/C=C/[SiH3])COc1ccccc1", "delta_h_relative_to_the_lowest_isomer_listed_kcal_per_mol": 43.0}
{"isomer": "C/N=C(\\C[SiH3])c1ccc(OC)cc1", "delta_h_relative_to_the_lowest_isomer_listed_kcal_per_mol": 37.8}
{"isomer": "Nc1ccc([SiH2]OCC2CC2)cc1", "delta_h_relative_to_the_lowest_isomer_listed_kcal_per_mol": 8.8}
{"isomer": "O=C(C[SiH3])NCCc1ccccc1", "delta_h_relative_to_the_lowest_isomer_listed_kcal_per_mol": 4.3}
{"isomer": "CC(=O)NC[SiH2]c1ccc(C)cc1", "delta_h_relative_to_the_lowest_isomer_listed_kcal_per_mol": 0.0}

C8H10O4 (±0.2 kcal/mol):

{"isomer": "COC(=O)/C=C\\C(=O)C[C@H]1CO1", "delta_h_relative_to_the_lowest_isomer_listed_kcal_per_mol": 2.6}
{"isomer": "COC(=O)/C=C/C(=O)C[C@H]1CO1", "delta_h_relative_to_the_lowest_isomer_listed_kcal_per_mol": 0.0}

C11H16N2O2S (±0.3 kcal/mol):

{"isomer": "CN[C@H]1COC[C@@H](/C=N\\c2ccsc2)OC1", "delta_h_relative_to_the_lowest_isomer_listed_kcal_per_mol": 4.2}
{"isomer": "CN[C@H]1COC[C@H](/C=N\\c2ccsc2)OC1", "delta_h_relative_to_the_lowest_isomer_listed_kcal_per_mol": 2.9}
{"isomer": "CN[C@H]1COC[C@@H](/C=N/c2ccsc2)OC1", "delta_h_relative_to_the_lowest_isomer_listed_kcal_per_mol": 1.0}
{"isomer": "CN[C@H]1COC[C@H](/C=N/c2ccsc2)OC1", "delta_h_relative_to_the_lowest_isomer_listed_kcal_per_mol": 0.0}

C7H13NO5 (±0.2 kcal/mol):

{"isomer": "CC(=O)NC[C@H](O)[C@H](O)OC(C)=O", "delta_h_relative_to_the_lowest_isomer_listed_kcal_per_mol": 2.3}
{"isomer": "CC(=O)NC[C@H](O)[C@@H](O)OC(C)=O", "delta_h_relative_to_the_lowest_isomer_listed_kcal_per_mol": 0.0}